Calculated bond dissociation enthalpies of O=[N+]([O-])c1cc(C(F)(F)F)no1 (isolated molecules, 298.15 K, machine-learned potential, ±2 kJ/mol)

bond: radicals formed | bond dissociation enthalpy (kJ/mol)
- C-N: O=[N+][O-] + FC(F)(F)c1c[c]on1 | 287
- C-C: O=[N+]([O-])c1c[c]no1 + F[C](F)F | 456
- C-F: O=[N+]([O-])c1cc([C](F)F)no1 + [F] | 499
- C-H: O=[N+]([O-])c1[c]c(C(F)(F)F)no1 + [H] | 520